**Computed electron affinities of radicals (isolated molecules, 298.15 K, from a machine-learned potential, ±2 kJ/mol)**

radical	anion	electron affinity (kJ/mol)
[CH2]S(=O)C(C)=CC1CO1	[CH2-]S(=O)C(C)=CC1CO1	194.5
CC(=C[CH]C#N)N(C)C	CC(=C[CH-]C#N)N(C)C	124.7